# Computed enthalpies of homolysis (isolated molecules, 298.15 K, machine-learned potential, ±0.03 eV)

## C#Cc1ccc2ccc(C(C)=O)nc2c1

bond: radicals formed; enthalpy of homolysis (eV)
C-C: C#Cc1ccc2ccc([C]=O)nc2c1 + [CH3] (methyl radical); 3.854
C-C: C#Cc1ccc2cc[c]nc2c1 + C[C]=O (acetyl radical); 4.040
C-H: C#Cc1ccc2ccc(C([CH2])=O)nc2c1 + [H] (hydrogen atom); 4.144
C-H: C#Cc1ccc2[c]cc(C(C)=O)nc2c1 + [H] (hydrogen atom); 4.880
C-H: C#Cc1c[c]c2ccc(C(C)=O)nc2c1 + [H] (hydrogen atom); 4.912
C-H: C#Cc1[c]cc2ccc(C(C)=O)nc2c1 + [H] (hydrogen atom); 4.959
C-H: C#Cc1ccc2c[c]c(C(C)=O)nc2c1 + [H] (hydrogen atom); 4.997
C-H: C#Cc1[c]c2nc(C(C)=O)ccc2cc1 + [H] (hydrogen atom); 5.042
C-H: [C]#Cc1ccc2ccc(C(C)=O)nc2c1 + [H] (hydrogen atom); 5.695
C-C: [C]#C + CC(=O)c1ccc2cc[c]cc2n1; 6.054

## CS(=O)(=O)C1CC(C(N)=O)OC1=O

C-S: C[S](=O)=O + NC(=O)C1C[CH]C(=O)O1; 2.781
C-S: [CH3] (methyl radical) + NC(=O)C1CC([S](=O)=O)C(=O)O1; 3.247
C-C: CS(=O)(=O)C1C[CH]OC1=O + N[C]=O; 3.773
C-H: CS(=O)(=O)C1C[C](C(N)=O)OC1=O + [H] (hydrogen atom); 3.979
C-H: CS(=O)(=O)[C]1CC(C(N)=O)OC1=O + [H] (hydrogen atom); 4.214
C-H: CS(=O)(=O)C1[CH]C(C(N)=O)OC1=O + [H] (hydrogen atom); 4.259
C-N: CS(=O)(=O)C1CC([C]=O)OC1=O + [NH2] (amino radical); 4.462
C-H: [CH2]S(=O)(=O)C1CC(C(N)=O)OC1=O + [H] (hydrogen atom); 4.541
N-H: CS(=O)(=O)C1CC(C([NH])=O)OC1=O + [H] (hydrogen atom); 5.035